**Calculated conformers (gas phase, atoms numbered as in the SMILES, hydrogens last, ±0.1 kcal/mol)**

**CC[C@@H]1CCCCC[C@@H]1C(F)F**

conformer	shape	relative energy (kcal/mol)
1	C1-C2-C3-C4 -55°; C8-C9-C10-F11 -179°	0.00
2	C1-C2-C3-C4 -172°; C8-C9-C10-F11 -65°	0.74
3	C1-C2-C3-C4 -58°; C8-C9-C10-F11 -69°	0.80
4	C1-C2-C3-C4 -70°; C8-C9-C10-F11 164°	1.71
5	C1-C2-C3-C4 -144°; C8-C9-C10-F11 174°	1.86

**CC[C@@H]1CCCCC[C@H]1C(F)F**

conformer	shape	relative energy (kcal/mol)
1	C1-C2-C3-C4 63°; C8-C9-C10-F11 -53°	0.00
2	C1-C2-C3-C4 -73°; C8-C9-C10-F11 -61°	0.15
3	C1-C2-C3-C4 -51°; C8-C9-C10-F11 -48°	0.56
4	C1-C2-C3-C4 -122°; C8-C9-C10-F11 -58°	1.17
5	C1-C2-C3-C4 59°; C8-C9-C10-F11 80°	1.17

**CC[C@@H]1CCCCC[C@@H]2[C@@H]1[C@@H](C=O)CN[C@H]2/C=N/O**

conformer	shape	relative energy (kcal/mol)
1	C1-C2-C3-C4 -65°; C10-C11-C12-O13 111°; N15-C16-C17-N18 109°; C17-N18-O19-H45 180°; C8 on C9 equatorial; C3 on C10 equatorial; C12 on C11 axial; C17 on C16 equatorial	0.00
2	C1-C2-C3-C4 -172°; C10-C11-C12-O13 106°; N15-C16-C17-N18 -122°; C17-N18-O19-H45 -178°; C8 on C9 equatorial; C3 on C10 equatorial; C12 on C11 axial; C17 on C16 equatorial	0.43
3	C1-C2-C3-C4 -172°; C10-C11-C12-O13 -113°; N15-C16-C17-N18 104°; C17-N18-O19-H45 -179°; C8 on C9 equatorial; C3 on C10 equatorial; C12 on C11 axial; C17 on C16 equatorial	1.88
4	C1-C2-C3-C4 -65°; C10-C11-C12-O13 -112°; N15-C16-C17-N18 -121°; C17-N18-O19-H45 -179°; C8 on C9 equatorial; C3 on C10 equatorial; C12 on C11 axial; C17 on C16 equatorial	2.54
5	C1-C2-C3-C4 -64°; C10-C11-C12-O13 34°; N15-C16-C17-N18 24°; C17-N18-O19-H45 179°; C8 on C9 equatorial; C3 on C10 equatorial; C12 on C11 axial; C17 on C16 equatorial	3.21

**CC[C@@H]1CCCCC[C@@H]2[C@H]1[C@@H](C=O)CN[C@H]2/C=N\O**

conformer	shape	relative energy (kcal/mol)
1	C1-C2-C3-C4 -57°; C10-C11-C12-O13 121°; N15-C16-C17-N18 -137°; C17-N18-O19-H45 177°; C8 on C9 equatorial; C3 on C10 axial; C12 on C11 axial; C17 on C16 equatorial	0.00
2	C1-C2-C3-C4 -62°; C10-C11-C12-O13 -135°; N15-C16-C17-N18 -162°; C17-N18-O19-H45 177°; C8 on C9 axial; C3 on C10 equatorial; C12 on C11 equatorial; C17 on C16 axial	0.08
3	C1-C2-C3-C4 -167°; C10-C11-C12-O13 -126°; N15-C16-C17-N18 -160°; C17-N18-O19-H45 177°; C8 on C9 axial; C3 on C10 equatorial; C12 on C11 equatorial; C17 on C16 axial	0.29
4	C1-C2-C3-C4 -61°; C10-C11-C12-O13 133°; N15-C16-C17-N18 60°; C17-N18-O19-H45 -177°; C8 on C9 equatorial; C3 on C10 axial; C12 on C11 axial; C17 on C16 equatorial; hydrogen bond N15-H···O19 2.22 Å	0.86

**CC[C@@H]1CCCCC[C@H]2[C@@H]1[C@@H](C=O)CN[C@@H]2/C=N\O**

conformer	shape	relative energy (kcal/mol)
1	C1-C2-C3-C4 -69°; C10-C11-C12-O13 131°; N15-C16-C17-N18 63°; C17-N18-O19-H45 178°; C8 on C9 axial; C3 on C10 equatorial; C12 on C11 axial; C17 on C16 axial	0.00
2	C1-C2-C3-C4 -70°; C10-C11-C12-O13 131°; N15-C16-C17-N18 159°; C17-N18-O19-H45 -177°; C8 on C9 axial; C3 on C10 equatorial; C12 on C11 axial; C17 on C16 axial	0.03
3	C1-C2-C3-C4 -174°; C10-C11-C12-O13 131°; N15-C16-C17-N18 159°; C17-N18-O19-H45 -177°; C8 on C9 axial; C3 on C10 equatorial; C12 on C11 axial; C17 on C16 axial	0.14
4	C1-C2-C3-C4 -63°; C10-C11-C12-O13 -90°; N15-C16-C17-N18 61°; C17-N18-O19-H45 178°; C8 on C9 axial; C3 on C10 equatorial; C12 on C11 axial; C17 on C16 axial; hydrogen bond N15-H···O19 2.25 Å	1.54
5	C1-C2-C3-C4 -54°; C10-C11-C12-O13 -17°; N15-C16-C17-N18 134°; C17-N18-O19-H45 -178°; C8 on C9 equatorial; C3 on C10 axial; C12 on C11 equatorial; C17 on C16 equatorial	2.23

**CC[C@@H]1CCCN(C#N)CC1**

conformer	shape	relative energy (kcal/mol)
1	C1-C2-C3-C4 -176°	0.00
2	C1-C2-C3-C4 -70°	0.18
3	C1-C2-C3-C4 -167°	0.22
4	C1-C2-C3-C4 62°	0.63
5	C1-C2-C3-C4 60°	1.27